**Deprotonation enthalpies (calculated, isolated molecules, 298.15 K, machine-learned potential, ±2 kJ/mol)**

**CS(=O)(=O)C1CCCC(CO)O1**

{"ion_formed": "[CH2-]S(=O)(=O)C1CCCC(CO)O1", "atom": "C", "deprotonation_enthalpy_kj_per_mol": 1516}
{"ion_formed": "CS(=O)(=O)[C-]1CCCC(CO)O1", "atom": "C", "deprotonation_enthalpy_kj_per_mol": 1534}
{"ion_formed": "CS(=O)(=O)C1CCCC(C[O-])O1", "atom": "O", "deprotonation_enthalpy_kj_per_mol": 1535}

**CS(=O)(=O)C1CCCC(Cc2ccccc2)O1**

{"ion_formed": "[CH2-]S(=O)(=O)C1CCCC(Cc2ccccc2)O1", "atom": "C", "deprotonation_enthalpy_kj_per_mol": 1528}
{"ion_formed": "CS(=O)(=O)[C-]1CCCC(Cc2ccccc2)O1", "atom": "C", "deprotonation_enthalpy_kj_per_mol": 1558}

**CS(=O)(=O)C1CCCC(S)O1**

{"ion_formed": "CS(=O)(=O)C1CCCC([S-])O1", "atom": "S", "deprotonation_enthalpy_kj_per_mol": 1399}
{"ion_formed": "[CH2-]S(=O)(=O)C1CCCC(S)O1", "atom": "C", "deprotonation_enthalpy_kj_per_mol": 1524}
{"ion_formed": "CS(=O)(=O)[C-]1CCCC(S)O1", "atom": "C", "deprotonation_enthalpy_kj_per_mol": 1533}

**CS(=O)(=O)C1CCCC([N+](=O)[O-])O1**

{"ion_formed": "CS(=O)(=O)C1CCC[C-]([N+](=O)[O-])O1", "atom": "C", "deprotonation_enthalpy_kj_per_mol": 1442}
{"ion_formed": "[CH2-]S(=O)(=O)C1CCCC([N+](=O)[O-])O1", "atom": "C", "deprotonation_enthalpy_kj_per_mol": 1486}
{"ion_formed": "CS(=O)(=O)[C-]1CCCC([N+](=O)[O-])O1", "atom": "C", "deprotonation_enthalpy_kj_per_mol": 1507}

**CS(=O)(=O)C1CCCC(c2ccccc2)O1**

{"ion_formed": "[CH2-]S(=O)(=O)C1CCCC(c2ccccc2)O1", "atom": "C", "deprotonation_enthalpy_kj_per_mol": 1526}
{"ion_formed": "CS(=O)(=O)[C-]1CCCC(c2ccccc2)O1", "atom": "C", "deprotonation_enthalpy_kj_per_mol": 1545}

**CS(=O)(=O)C1CCCCO1**

{"ion_formed": "CS(=O)(=O)[C-]1CCCCO1", "atom": "C", "deprotonation_enthalpy_kj_per_mol": 1557}

**CSC1CCCC(C(N)=O)O1**

{"ion_formed": "CSC1CCCC(C([NH-])=O)O1", "atom": "N", "deprotonation_enthalpy_kj_per_mol": 1489}
{"ion_formed": "CSC1CCC[C-](C(N)=O)O1", "atom": "C", "deprotonation_enthalpy_kj_per_mol": 1557}

**CSC1CCCC(C=O)O1**

{"ion_formed": "CSC1CCC[C-](C=O)O1", "atom": "C", "deprotonation_enthalpy_kj_per_mol": 1508}

**CSC1CCCC(CO)O1**

{"ion_formed": "CSC1CCCC(C[O-])O1", "atom": "O", "deprotonation_enthalpy_kj_per_mol": 1560}